Proton affinities (computed, gas phase, 298.15 K, from a machine-learned potential, ±2 kJ/mol)

C=CC(=O)OCC1CO1

| ion formed | atom | proton affinity (kJ/mol) |
| --- | --- | --- |
| C=CC(=[OH+])OCC1CO1 | O | 871.4 |
| C=CC(=O)[OH+]CC1CO1 | O | 780.6 |

O=C(O)COS(=O)(=O)O

| ion formed | atom | proton affinity (kJ/mol) |
| --- | --- | --- |
| O=S(=O)(O)OCC(O)=[OH+] | O | 776.7 |
| O=C(O)C[OH+]S(=O)(=O)O | O | 696.8 |

C#CCC(CBr)=NC

| ion formed | atom | proton affinity (kJ/mol) |
| --- | --- | --- |
| C#CCC(CBr)=[NH+]C | N | 928.6 |

SCOCCl

| ion formed | atom | proton affinity (kJ/mol) |
| --- | --- | --- |
| [SH2+]COCCl | S | 772.8 |
| SC[OH+]CCl | O | 750.8 |

N#Cc1ccc(N)cc1

| ion formed | atom | proton affinity (kJ/mol) |
| --- | --- | --- |
| [NH+]#Cc1ccc(N)cc1 | N | 855.4 |
| N#Cc1ccc([NH3+])cc1 | N | 830.9 |

O=C(S)C=CC(O)F

| ion formed | atom | proton affinity (kJ/mol) |
| --- | --- | --- |
| OC(F)C=CC(=[OH+])S | O | 839.2 |
| O=C([SH2+])C=CC(O)F | S | 752.1 |

C=CCN=C=O

| ion formed | atom | proton affinity (kJ/mol) |
| --- | --- | --- |
| C=CC[NH+]=C=O | N | 790.6 |
| C=CCN=C=[OH+] | O | 735.2 |

COCC(=O)NCCO

| ion formed | atom | proton affinity (kJ/mol) |
| --- | --- | --- |
| COCC(=[OH+])NCCO | O | 931.1 |